**Vibrations of CC(=O)NCNC(=O)CC(C)(C)C, C9H18N2O2, computed (gas phase, harmonic)**

Frequencies (harmonic, cm-1): 11, 44, 47, 62, 72, 82, 143, 205, 208, 233, 269, 282, 297, 306, 332, 365, 392, 404, 428, 455, 492, 502, 556, 605, 645, 706, 748, 797, 857, 902, 929, 947, 951, 956, 965, 1004, 1052, 1060, 1062, 1094, 1097, 1139, 1168, 1235, 1272, 1277, 1284, 1319, 1341, 1368, 1402, 1405, 1406, 1428, 1432, 1467, 1478, 1483, 1486, 1488, 1492, 1494, 1511, 1514, 1521, 1536, 1542, 1734, 1745, 3022, 3025, 3031, 3040, 3055, 3097, 3098, 3100, 3103, 3104, 3107, 3113, 3129, 3132, 3162, 3174, 3637, 3639
Zero-point energy: 7.396 eV
Entropy at 298.15 K (vibrations below 60 cm^-1 counted as 60): 522.0 J/(mol K)
Rotational constants (GHz): 1.182, 0.495, 0.433